## Proton affinities, computed (gas phase, 298.15 K, ±0.02 eV)

### CCC(O)CC1CC1

ion formed	atom	proton affinity (eV)
CCC([OH2+])CC1CC1	O	8.608

### CCC(O)CCO

ion formed	atom	proton affinity (eV)
CCC([OH2+])CCO	O	9.046

### CCC(O)CN=[N+]=[N-]

ion formed	atom	proton affinity (eV)
CCC([OH2+])CN=[N+]=[N-]	O	8.375

### CCC(O)COC

ion formed	atom	proton affinity (eV)
CCC(O)C[OH+]C	O	8.748
CCC([OH2+])COC	O	8.638

### CCC(O)COC(C)=O

ion formed	atom	proton affinity (eV)
CCC(O)COC(C)=[OH+]	O	9.112
CCC(O)C[OH+]C(C)=O	O	8.116

### CCC(O)CP(=O)(O)O

ion formed	atom	proton affinity (eV)
CCC(O)CP(O)(O)=[OH+]	O	9.272

### CCC(O)CS(C)(=O)=O

ion formed	atom	proton affinity (eV)
CCC(O)CS(C)(=O)=[OH+]	O	8.827

### CCCC(O)CC(C)=O

ion formed	atom	proton affinity (eV)
CCCC(O)CC(C)=[OH+]	O	9.103